**Computed reaction thermochemistry (gas phase, 298.15 K, ±0.03 eV)**

| reaction | type | reaction enthalpy (eV) |
| --- | --- | --- |
| C#Cc1cccc(C(=O)NCC#N)c1 + ClCl -> C#Cc1ccc(Cl)c(C(=O)NCC#N)c1 + Cl | chlorination of the aromatic ring | -1.144 |
| C#Cc1cccc(C(=O)NCC#N)c1 + C -> C#C + Cc1cccc(C(=O)NCC#N)c1 | exchange of groups with methane | 0.321 |
| CC#CCSC(C)=O + C -> C#CCSC(C)=O + CC | exchange of groups with methane | 0.319 |
| CC#CCSC(C)=O + OO -> CC#CCS(=O)C(C)=O + O | oxidation of the sulfur atom with hydrogen peroxide | -1.848 |
| CCCOC(=O)c1cccc(OC)c1 + O[N+](=O)[O-] -> CCCOC(=O)c1cc(OC)cc([N+](=O)[O-])c1 + O | nitration of the aromatic ring with nitric acid | -1.289 |
| CCCOC(=O)c1cccc(OC)c1 + O -> CCCO + COc1cccc(C(=O)O)c1 | hydrolysis of the C(=O)-O bond | 0.218 |